**Computed reaction thermochemistry (isolated molecules, 298.15 K, machine-learned potential, ±0.02 eV)**

| reaction | type | heat of reaction (eV) | ΔG (eV) |
| --- | --- | --- | --- |
| COOCC(F)(F)Cl + hydrogen chloride (Cl) -> COOCC(F)F + chlorine (ClCl) | reverse of the chlorination of a saturated carbon | 1.258 | 1.205 |
| methanol (CO) + OCC(F)F -> COOCC(F)F + hydrogen ([H][H]) | reverse of the reduction of the peroxide with hydrogen | 2.990 | 3.128 |